Acidities, computed (gas phase, 298.15 K, ±2 kJ/mol):

CC(=O)Oc1cnccc1S:

ion formed: atom | deprotonation enthalpy (kJ/mol)
- CC(=O)Oc1cnccc1[S-]: S | 1361
- [CH2-]C(=O)Oc1cnccc1S: C | 1480

CC(=O)Oc1cnccc1S(C)(=O)=O:

- [CH2-]C(=O)Oc1cnccc1S(C)(=O)=O: C | 1460
- [CH2-]S(=O)(=O)c1ccncc1OC(C)=O: C | 1477

CC(=O)Oc1cnccc1[N+](=O)[O-]:

- [CH2-]C(=O)Oc1cnccc1[N+](=O)[O-]: C | 1469

CC(=O)c1ccncc1-c1ccccc1:

- [CH2-]C(=O)c1ccncc1-c1ccccc1: C | 1482

CC(=O)c1ccncc1C:

- [CH2-]C(=O)c1ccncc1C: C | 1487

CC(=O)c1ccncc1C(C)=O:

- [CH2-]C(=O)c1ccncc1C(C)=O: C | 1454
- [CH2-]C(=O)c1cnccc1C(C)=O: C | 1459